# Deprotonation enthalpies, computed (gas phase, 298.15 K, ±0.02 eV)

## CC(=O)ONC(=S)Nc1ccc(C)cc1

| ion formed | atom | deprotonation enthalpy (eV) |
| --- | --- | --- |
| CC(=O)O[N-]C(=S)Nc1ccc(C)cc1 | N | 14.134 |
| CC(=O)ONC(=S)[N-]c1ccc(C)cc1 | N | 14.273 |
| [CH2-]C(=O)ONC(=S)Nc1ccc(C)cc1 | C | 14.960 |

## SCNc1cccc(S)c1

| ion formed | atom | deprotonation enthalpy (eV) |
| --- | --- | --- |
| [S-]c1cccc(NCS)c1 | S | 14.622 |
| [S-]CNc1cccc(S)c1 | S | 14.833 |
| SC[N-]c1cccc(S)c1 | N | 15.277 |

## CC(=O)NCS(=O)(=O)NCCO

| ion formed | atom | deprotonation enthalpy (eV) |
| --- | --- | --- |
| CC(=O)NCS(=O)(=O)[N-]CCO | N | 14.455 |
| CC(=O)[N-]CS(=O)(=O)NCCO | N | 14.552 |
| CC(=O)N[CH-]S(=O)(=O)NCCO | C | 15.256 |
| [CH2-]C(=O)NCS(=O)(=O)NCCO | C | 15.283 |

## C1CNC2CCCC2C1

| ion formed | atom | deprotonation enthalpy (eV) |
| --- | --- | --- |
| C1C[N-]C2CCCC2C1 | N | 16.841 |

## CC(=O)c1cnccc1[N+](=O)[O-]

| ion formed | atom | deprotonation enthalpy (eV) |
| --- | --- | --- |
| [CH2-]C(=O)c1cnccc1[N+](=O)[O-] | C | 15.149 |

## O=C(O)c1cccc2cc(Br)[nH]c12

| ion formed | atom | deprotonation enthalpy (eV) |
| --- | --- | --- |
| O=C(O)c1cccc2cc(Br)[n-]c12 | N | 14.127 |
| O=C([O-])c1cccc2cc(Br)[nH]c12 | O | 14.386 |

## CS(=O)(=O)CNc1cccc(CO)c1

| ion formed | atom | deprotonation enthalpy (eV) |
| --- | --- | --- |
| CS(=O)(=O)C[N-]c1cccc(CO)c1 | N | 14.971 |
| CS(=O)(=O)[CH-]Nc1cccc(CO)c1 | C | 15.489 |
| CS(=O)(=O)CNc1cccc(C[O-])c1 | O | 15.558 |
| [CH2-]S(=O)(=O)CNc1cccc(CO)c1 | C | 15.569 |

## COC(=O)NC(=O)NC(C)=O

| ion formed | atom | deprotonation enthalpy (eV) |
| --- | --- | --- |
| COC(=O)[N-]C(=O)NC(C)=O | N | 14.560 |
| COC(=O)NC(=O)[N-]C(C)=O | N | 14.802 |
| [CH2-]C(=O)NC(=O)NC(=O)OC | C | 15.305 |

## C#CCNC(=O)C(CC(C)C)C(N)=O

| ion formed | atom | deprotonation enthalpy (eV) |
| --- | --- | --- |
| C#CC[N-]C(=O)C(CC(C)C)C(N)=O | N | 14.779 |
| C#CCNC(=O)[C-](CC(C)C)C(N)=O | C | 14.985 |
| C#CCNC(=O)C(CC(C)C)C([NH-])=O | N | 15.081 |
| [C-]#CCNC(=O)C(CC(C)C)C(N)=O | C | 15.810 |

## NCCC=NCC1CC1

| ion formed | atom | deprotonation enthalpy (eV) |
| --- | --- | --- |
| [NH-]CCC=NCC1CC1 | N | 17.018 |